Distorted molecules, computed forces (kJ/mol/Å, ±0.9) and positions (Å). Atoms in the order of the SMILES, hydrogens last

**C#CC[C@H](C=C)O/C=C\C#CC**

Energy above the relaxed shape: 14.3 kJ/mol

atom Fx Fy Fz x y z
C1 0.8 5.4 5.4 0.407 -2.757 -1.136
C2 0.4 -4.0 -4.8 0.532 -1.950 -0.249
C3 -0.8 1.4 0.3 0.695 -0.935 0.787
C4 3.4 -1.3 0.7 0.980 0.446 0.178
C5 1.7 3.1 2.9 2.328 0.485 -0.470
C6 -1.1 -0.8 0.3 3.302 1.336 -0.160
O7 -1.8 2.2 1.6 0.949 1.426 1.209
C8 4.5 0.2 0.9 -0.237 1.902 1.639
C9 -2.6 0.1 0.2 -1.504 1.619 1.283
C10 -0.8 -1.8 -2.1 -1.998 0.681 0.335
C11 4.0 10.4 2.8 -2.473 -0.121 -0.437
C12 8.1 303.5 -148.2 -2.994 -1.103 -1.380
H13 -0.7 -2.4 -1.7 0.302 -3.479 -1.906
H14 -0.4 -0.2 0.4 -0.218 -0.877 1.378
H15 0.2 -0.5 0.2 1.519 -1.200 1.450
H16 -2.1 0.5 -1.5 0.212 0.671 -0.562
H17 -0.3 -1.8 -1.5 2.477 -0.266 -1.236
H18 -1.0 0.6 0.2 4.254 1.289 -0.670
H19 0.0 -1.1 -1.5 3.169 2.088 0.604
H20 -0.7 -1.3 -1.7 -0.071 2.643 2.408
H21 0.0 0.3 0.4 -2.248 2.192 1.819
H22 1.7 5.9 -2.4 -4.000 -0.836 -1.701
H23 -11.5 -324.8 150.6 -3.025 -2.012 -0.959
H24 -1.1 6.6 -1.8 -2.355 -1.163 -2.260

Bond to hydrogen, length, relaxed length, force on H away from its neighbour:
C1–H13 1.061 1.061 2.9
C3–H14 1.089 1.089 0.5
C3–H15 1.090 1.090 0.4
C4–H16 1.090 1.090 2.6
C5–H17 1.083 1.083 2.3
C6–H18 1.081 1.081 -1.0
C6–H19 1.080 1.080 -1.8
C8–H20 1.081 1.081 -2.2
C9–H21 1.081 1.081 0.4
C12–H22 1.089 1.089 0.6
C12–H23 1.002 1.088 358.2
C12–H24 1.089 1.089 0.4

**C#CC[C@H]1C(=O)OC[C@@H]1c1ccc(OC)cc1**

Energy above the relaxed shape: 25.0 kJ/mol

atom Fx Fy Fz x y z
C1 4.0 -4.8 0.3 -4.223 0.682 0.314
C2 -3.7 4.7 -0.3 -3.478 -0.261 0.409
C3 1.6 -2.2 1.6 -2.551 -1.386 0.495
C4 2.6 -0.1 0.9 -1.663 -1.511 -0.739
C5 -4.7 -1.5 -5.3 -2.435 -1.895 -1.989
O6 3.0 1.5 1.0 -3.393 -2.606 -2.069
O7 -0.5 -1.5 2.8 -1.863 -1.310 -3.070
C8 -2.8 3.8 -0.9 -0.716 -0.544 -2.665
C9 2.5 -0.6 2.1 -0.919 -0.253 -1.179
C10 -4.2 0.0 -1.4 0.330 0.067 -0.408
C11 4.6 1.9 2.9 1.430 -0.799 -0.396
C12 -0.5 -4.0 -2.6 2.566 -0.502 0.336
C13 8.5 31.4 24.1 2.630 0.676 1.084
O14 72.5 4.2 37.2 3.785 0.879 1.766
C15 -556.8 33.2 -241.4 3.945 2.052 2.589
C16 -2.1 1.3 -0.3 1.547 1.546 1.091
C17 0.9 0.5 0.4 0.411 1.231 0.344
H18 -1.5 1.4 -0.1 -4.897 1.498 0.237
H19 -0.6 0.1 -1.0 -1.920 -1.267 1.377
H20 0.2 0.5 -0.3 -3.117 -2.311 0.611
H21 -0.7 0.6 0.4 -0.943 -2.317 -0.565
H22 1.0 -1.6 0.5 -0.684 0.352 -3.279
H23 1.7 -0.5 -0.3 0.181 -1.138 -2.845
H24 -0.1 0.5 -0.5 -1.612 0.587 -1.090
H25 -0.1 -0.4 -0.1 1.405 -1.720 -0.964
H26 0.8 -0.2 0.3 3.417 -1.168 0.344
H27 52.0 -53.1 61.6 3.766 2.948 1.938
H28 325.7 -20.4 143.3 4.847 2.037 3.013
H29 95.7 3.4 -26.7 3.098 2.058 3.329
H30 2.1 1.3 1.9 1.566 2.461 1.662
H31 -0.8 0.7 0.2 -0.431 1.912 0.356

Bond to hydrogen, length, relaxed length, force on H away from its neighbour:
C1–H18 1.061 1.061 2.0
C3–H19 1.091 1.091 -1.1
C3–H20 1.091 1.091 -0.6
C4–H21 1.095 1.095 -0.8
C8–H22 1.087 1.087 -1.6
C8–H23 1.091 1.091 1.7
C9–H24 1.093 1.093 0.4
C11–H25 1.082 1.082 0.4
C12–H26 1.081 1.081 0.8
C15–H27 1.122 1.091 -86.4
C15–H28 0.997 1.084 356.0
C15–H29 1.125 1.092 -89.6
C16–H30 1.079 1.079 2.1
C17–H31 1.083 1.083 1.1

**CO/C(CCCl)=N/CCN**

Energy above the relaxed shape: 33.5 kJ/mol

atom Fx Fy Fz x y z
C1 -101.6 48.4 -174.6 -2.400 -0.606 1.654
O2 41.5 -131.4 30.0 -1.175 -1.241 1.436
C3 -17.7 -107.8 12.3 -0.154 -0.506 0.968
C4 -107.0 -211.2 45.7 1.076 -1.327 0.777
C5 -105.8 -131.6 108.7 1.136 -1.887 -0.648
Cl6 29.1 -5.9 -14.7 2.563 -2.916 -0.824
N7 14.7 244.2 -57.2 -0.354 0.688 0.702
C8 123.3 5.1 52.2 0.714 1.522 0.172
C9 -159.2 -59.3 38.6 0.308 2.173 -1.128
N10 -72.3 -16.5 -164.9 -0.012 1.109 -2.068
H11 25.5 -69.2 116.7 -2.782 -0.161 0.675
H12 30.1 23.6 -20.1 -3.092 -1.352 2.061
H13 2.5 58.2 69.3 -2.277 0.225 2.306
H14 -2.1 82.8 -88.4 1.045 -2.181 1.518
H15 128.6 87.9 15.4 1.934 -0.777 1.005
H16 51.0 36.3 29.3 0.259 -2.537 -0.851
H17 33.4 107.1 -85.5 1.126 -1.141 -1.385
H18 -81.7 40.8 16.4 1.676 0.963 -0.012
H19 -20.6 -54.1 -24.6 0.945 2.333 0.897
H20 52.9 41.3 -16.0 1.105 2.756 -1.531
H21 41.3 5.0 -1.4 -0.576 2.810 -0.936
H22 55.2 39.6 23.4 -0.880 0.618 -1.818
H23 39.0 -33.4 89.2 -0.235 1.509 -3.002

Bond to hydrogen, length, relaxed length, force on H away from its neighbour:
C1–H11 1.141 1.089 -135.6
C1–H12 1.096 1.084 -42.5
C1–H13 1.063 1.087 88.3
C4–H14 1.131 1.088 -120.4
C4–H15 1.044 1.087 155.3
C5–H16 1.110 1.086 -66.9
C5–H17 1.049 1.087 136.0
C8–H18 1.128 1.093 -92.6
C8–H19 1.112 1.092 -59.8
C9–H20 1.067 1.089 68.2
C9–H21 1.106 1.096 -30.4
N10–H22 1.028 1.013 -59.8
N10–H23 1.040 1.011 -101.3

**C=CCC[C@](O)(C#N)C(C)=O**

Energy above the relaxed shape: 40.3 kJ/mol

atom Fx Fy Fz x y z
C1 26.8 -115.9 -26.7 0.363 -3.372 0.459
C2 -16.5 -43.1 -85.4 -0.127 -2.534 -0.446
C3 104.3 139.7 51.5 -0.638 -1.180 -0.164
C4 4.0 -91.2 166.3 0.198 -0.085 -0.926
C5 -161.7 -24.5 33.4 -0.339 1.318 -0.713
O6 41.3 -15.1 -13.6 -1.653 1.429 -1.234
C7 245.4 293.0 -215.0 0.536 2.255 -1.373
N8 -187.5 -209.9 151.7 1.255 3.026 -1.923
C9 -290.9 87.1 220.6 -0.379 1.696 0.768
C10 203.8 -23.7 -181.2 0.869 1.642 1.563
O11 286.0 -97.3 -184.1 -1.478 2.035 1.299
H12 11.6 6.1 26.0 0.377 -3.109 1.501
H13 -31.8 102.4 24.5 0.716 -4.394 0.183
H14 14.4 4.3 29.9 -0.194 -2.850 -1.493
H15 -8.5 -1.6 -53.7 -0.593 -0.996 0.931
H16 -64.7 -16.9 -11.3 -1.649 -1.032 -0.488
H17 -15.7 -8.5 -3.5 1.246 -0.108 -0.605
H18 -6.5 -11.4 -109.5 0.182 -0.300 -1.962
H19 14.8 4.1 10.8 -2.210 1.770 -0.519
H20 -34.8 36.1 92.6 0.797 2.148 2.486
H21 -108.3 -75.6 80.3 1.709 2.147 0.958
H22 -25.4 61.7 -3.9 1.193 0.587 1.708

Bond to hydrogen, length, relaxed length, force on H away from its neighbour:
C1–H12 1.075 1.083 26.9
C1–H13 1.116 1.081 -109.9
C2–H14 1.096 1.085 -30.7
C3–H15 1.111 1.093 -53.5
C3–H16 1.072 1.090 62.1
C4–H17 1.096 1.090 -15.9
C4–H18 1.058 1.091 109.6
O6–H19 0.968 0.970 0.9
C10–H20 1.055 1.085 100.7
C10–H21 1.152 1.088 -154.3
C10–H22 1.113 1.092 -66.4